Electron affinities of radicals, computed (gas phase, 298.15 K, ±2 kJ/mol)

radical,anion,electron affinity (kJ/mol)
CCC(=O)Nc1cccc(C[NH])c1,CCC(=O)Nc1cccc(C[NH-])c1,117
C[CH]C(=O)Nc1cccc(N(C)C)c1,C[CH-]C(=O)Nc1cccc(N(C)C)c1,160
C[CH]C(=O)Nc1cccc(CC)c1,C[CH-]C(=O)Nc1cccc(CC)c1,162
C[CH]C(=O)Nc1cccc(C(C)(C)C)c1,C[CH-]C(=O)Nc1cccc(C(C)(C)C)c1,165
C[CH]C(=O)Nc1cccc(CN)c1,C[CH-]C(=O)Nc1cccc(CN)c1,169
C[CH]C(=O)Nc1cccc(Cc2ccccc2)c1,C[CH-]C(=O)Nc1cccc(Cc2ccccc2)c1,171
C[CH]C(=O)Nc1cccc(O)c1,C[CH-]C(=O)Nc1cccc(O)c1,173
C[CH]C(=O)Nc1cccc(NC(C)=O)c1,C[CH-]C(=O)Nc1cccc(NC(C)=O)c1,179
C[CH]C(=O)Nc1cccc(C(=O)O)c1,C[CH-]C(=O)Nc1cccc(C(=O)O)c1,182
C[CH]C(=O)Nc1cccc(OC(C)=O)c1,C[CH-]C(=O)Nc1cccc(OC(C)=O)c1,184
C[CH]C(=O)Nc1cccc(Br)c1,C[CH-]C(=O)Nc1cccc(Br)c1,185
C[CH]C(=O)Nc1cccc(C(F)(F)F)c1,C[CH-]C(=O)Nc1cccc(C(F)(F)F)c1,190
[CH2]C(=O)Nc1cccc(NC(=O)CC)c1,[CH2-]C(=O)Nc1cccc(NC(=O)CC)c1,200
C[CH]C(=O)Nc1cccc(C#N)c1,C[CH-]C(=O)Nc1cccc(C#N)c1,201
[CH2]C(=O)Oc1cccc(NC(=O)CC)c1,[CH2-]C(=O)Oc1cccc(NC(=O)CC)c1,225
CCC(=O)Nc1cccc([O])c1,CCC(=O)Nc1cccc([O-])c1,236
CCC(=O)[N]c1cccc(N(C)C)c1,CCC(=O)[N-]c1cccc(N(C)C)c1,250
CCC(=O)[N]c1cccc(CC)c1,CCC(=O)[N-]c1cccc(CC)c1,253
CCC(=O)[N]c1cccc(C(C)(C)C)c1,CCC(=O)[N-]c1cccc(C(C)(C)C)c1,256
CCC(=O)[N]c1cccc(Cc2ccccc2)c1,CCC(=O)[N-]c1cccc(Cc2ccccc2)c1,262
CCC(=O)[N]c1cccc(CN)c1,CCC(=O)[N-]c1cccc(CN)c1,264
CCC(=O)[N]c1cccc(O)c1,CCC(=O)[N-]c1cccc(O)c1,275
CCC(=O)Nc1cccc([N]C(C)=O)c1,CCC(=O)Nc1cccc([N-]C(C)=O)c1,277
CCC(=O)[N]c1cccc(OC(C)=O)c1,CCC(=O)[N-]c1cccc(OC(C)=O)c1,281
CCC(=O)[N]c1cccc(NC(C)=O)c1,CCC(=O)[N-]c1cccc(NC(C)=O)c1,285
CCC(=O)[N]c1cccc(C(=O)O)c1,CCC(=O)[N-]c1cccc(C(=O)O)c1,287
CCC(=O)[N]c1cccc(C(F)(F)F)c1,CCC(=O)[N-]c1cccc(C(F)(F)F)c1,293
CCC(=O)[N]c1cccc(C#N)c1,CCC(=O)[N-]c1cccc(C#N)c1,308
CCC(=O)Nc1cccc(C([O])=O)c1,CCC(=O)Nc1cccc(C(=O)[O-])c1,361